## Bond strengths, computed (isolated molecules, 298.15 K, machine-learned potential, ±0.5 kcal/mol)

### CC(C)(S)CS(C)(=O)=O

{"bond": "C-H", "radicals_formed": "[CH2]S(=O)(=O)CC(C)(C)S + hydrogen atom ([H])", "bond_dissociation_enthalpy_kcal_per_mol": 104.7}
{"bond": "C-H", "radicals_formed": "[CH2]C(C)(S)CS(C)(=O)=O + hydrogen atom ([H])", "bond_dissociation_enthalpy_kcal_per_mol": 101.4}
{"bond": "C-H", "radicals_formed": "CC(C)(S)[CH]S(C)(=O)=O + hydrogen atom ([H])", "bond_dissociation_enthalpy_kcal_per_mol": 97.9}
{"bond": "S-H", "radicals_formed": "CC(C)([S])CS(C)(=O)=O + hydrogen atom ([H])", "bond_dissociation_enthalpy_kcal_per_mol": 88.5}
{"bond": "C-C", "radicals_formed": "C[C](C)S + [CH2]S(C)(=O)=O", "bond_dissociation_enthalpy_kcal_per_mol": 84.4}
{"bond": "C-C", "radicals_formed": "methyl radical ([CH3]) + C[C](S)CS(C)(=O)=O", "bond_dissociation_enthalpy_kcal_per_mol": 79.8}
{"bond": "C-S", "radicals_formed": "CC(C)(S)C[S](=O)=O + methyl radical ([CH3])", "bond_dissociation_enthalpy_kcal_per_mol": 71.0}
{"bond": "C-S", "radicals_formed": "[CH2]C(C)(C)S + C[S](=O)=O", "bond_dissociation_enthalpy_kcal_per_mol": 69.1}
{"bond": "C-S", "radicals_formed": "C[C](C)CS(C)(=O)=O + sulfanyl radical ([SH])", "bond_dissociation_enthalpy_kcal_per_mol": 69.1}

### C=CC(SC#N)c1ccc(C#N)cc1

{"bond": "C-C", "radicals_formed": "C=CC(SC#N)c1cc[c]cc1 + [C]#N", "bond_dissociation_enthalpy_kcal_per_mol": 132.9}
{"bond": "C-H", "radicals_formed": "C=CC(SC#N)c1c[c]c(C#N)cc1 + hydrogen atom ([H])", "bond_dissociation_enthalpy_kcal_per_mol": 115.2}
{"bond": "C-H", "radicals_formed": "C=CC(SC#N)c1[c]cc(C#N)cc1 + hydrogen atom ([H])", "bond_dissociation_enthalpy_kcal_per_mol": 113.9}
{"bond": "C-H", "radicals_formed": "[CH]=CC(SC#N)c1ccc(C#N)cc1 + hydrogen atom ([H])", "bond_dissociation_enthalpy_kcal_per_mol": 112.2}
{"bond": "C-H", "radicals_formed": "C=[C]C(SC#N)c1ccc(C#N)cc1 + hydrogen atom ([H])", "bond_dissociation_enthalpy_kcal_per_mol": 107.6}
{"bond": "C-S", "radicals_formed": "C=CC([S])c1ccc(C#N)cc1 + [C]#N", "bond_dissociation_enthalpy_kcal_per_mol": 101.8}
{"bond": "C-C", "radicals_formed": "C=C[CH]SC#N + N#Cc1cc[c]cc1", "bond_dissociation_enthalpy_kcal_per_mol": 86.6}
{"bond": "C-C", "radicals_formed": "vinyl radical ([CH]=C) + N#CS[CH]c1ccc(C#N)cc1", "bond_dissociation_enthalpy_kcal_per_mol": 86.4}
{"bond": "C-H", "radicals_formed": "C=C[C](SC#N)c1ccc(C#N)cc1 + hydrogen atom ([H])", "bond_dissociation_enthalpy_kcal_per_mol": 78.7}
{"bond": "C-S", "radicals_formed": "C=C[CH]c1ccc(C#N)cc1 + N#C[S]", "bond_dissociation_enthalpy_kcal_per_mol": 47.5}